Reaction energies, calculated (isolated molecules, 298.15 K, machine-learned potential, ±2 kJ/mol):

| reaction | reaction enthalpy (kJ/mol) |
| --- | --- |
| [N-]=[N+]=NC(O)CCO → [N-]=[N+]=NC=CCO + O | 57.0 |
| [N-]=[N+]=NC(Br)C(Br)CO → [N-]=[N+]=NC=CCO + BrBr | 104.5 |
| CCC + CN=CCS(C)=O → CCC(CS(C)=O)=NC + C | -22.8 |
| CN=C(CS(C)=O)C(C)Cl + Cl → CCC(CS(C)=O)=NC + ClCl | 123.6 |
| CC(=O)Br + O=C=O → O=C(O)CC(=O)Br | 50.6 |
| CCC(=O)Br + O=CO → O=C(O)CC(=O)Br + C | -15.8 |
| C=CCC(C)=NO → C#CCC(C)=NO + [H][H] | 171.5 |
| C#CCC(CCl)=NO + Cl → C#CCC(C)=NO + ClCl | 107.6 |